Geometry (calculated, gas phase, Å, at the energy minimum)

29
C10H8BClN6O3
C 1.3800 1.4926 -2.2547
N -0.3587 1.5051 4.1229
H 0.5053 0.1864 -6.2748
H -1.7729 -3.1111 6.3083
H -1.6999 -0.4981 -4.9852
N 1.6594 1.6467 -3.5370
C 0.0802 0.0546 -4.0010
C -0.6368 -0.7481 -5.0480
C -0.1310 0.3980 0.7375
B -1.3218 -2.2029 4.6554
H 2.6817 3.1049 -1.8260
H -0.8541 0.4128 5.7850
N -0.7168 -0.8285 2.6845
H 1.5385 2.7234 -0.5029
C 0.3826 0.5786 -1.8380
O -1.5271 -2.2390 5.9917
N -0.1706 1.4982 2.8080
O -1.4611 -3.2915 3.8700
N 0.9950 0.9106 -4.4303
O -0.1488 -0.5196 -6.3409
N -0.2763 -0.1496 -2.7234
C -0.9012 -0.8227 4.0058
C 0.0701 0.4435 -0.4523
C 2.1657 2.3161 -1.2905
C -0.3547 0.3465 2.1518
H -0.5381 -1.8043 -4.7883
C -0.7145 0.3688 4.7146
Cl 3.4031 1.3033 -0.4919
H -1.2772 -3.0746 2.9495
SMILES: OCc1nnc(CCl)c(C#Cc2nncc(B(O)O)n2)n1

51
C20H27N3O
C 3.2825 1.5729 0.4857
C 2.4019 0.6324 -1.6681
O -0.8946 -4.5391 -3.9723
C -0.8869 0.7473 2.1661
N -1.7712 -3.3847 -1.7436
C 3.4067 1.5885 -1.0350
N 0.4438 -2.8205 -1.0544
H 0.6644 -3.2288 -3.6837
H 2.6329 -0.3925 -1.3617
H -0.9481 2.9821 -0.4657
H 3.5625 0.5777 0.8446
H -4.2973 -3.2190 -1.0362
H -1.0830 -1.0111 3.3849
H 0.1918 -1.1373 2.1836
H -1.8903 1.0856 2.4425
H 0.0461 3.4561 2.3784
H 2.4784 0.6655 -2.7564
H 1.1063 -0.0747 0.6008
C 1.4879 3.3544 0.7851
H 2.2143 3.9815 1.3075
C -2.2351 -2.7789 -0.6203
C 0.0973 -3.9930 -3.1455
C -4.0429 -2.1132 0.7948
H 3.9852 2.2806 0.9325
C -0.8199 -0.7765 2.3522
H -1.9377 2.9042 0.9768
C -1.3189 -2.1758 0.2695
C -3.6160 -2.7457 -0.3444
H -5.0982 -2.0810 1.0264
H 0.7045 1.9510 -1.6224
C 0.0784 3.6264 1.2986
H 4.4232 1.3169 -1.3242
C 0.8509 0.9447 0.2980
C -1.7714 -1.5010 1.4400
C -3.1266 -1.4941 1.6751
H 1.5407 3.6298 -0.2716
H -1.7373 -4.3812 -3.5294
C -0.5918 1.2339 0.7444
H 0.2761 0.2517 -1.6521
C 1.8649 1.8851 0.9708
H 1.8385 1.6881 2.0487
C -0.4756 -3.3628 -1.9096
H -3.5037 -0.9952 2.5587
H -0.1995 1.2065 2.8790
C 0.9825 0.9700 -1.2266
H 3.2340 2.5996 -1.4138
C -0.9299 2.7223 0.5958
H 0.8080 -4.7643 -2.8377
H -0.1888 4.6725 1.1402
N 0.0208 -2.2386 0.0218
H -1.2599 0.6816 0.0724
SMILES: OCc1nnc2c(CC[C@H]3CCC[C@@H]4CCCC[C@@H]43)cccc2n1

22
C7H5ClF3N3O3
H 4.0712 -0.4221 -1.5127
C -1.5720 -1.5729 0.2591
C -0.0769 0.2293 0.2115
O -2.3523 0.7400 -0.1844
F -4.2768 1.0410 -1.1104
H 4.4079 -0.3305 0.2111
O -0.2092 -2.0536 0.1922
F -4.1064 1.4611 0.9826
C -1.4968 -0.0598 0.5863
H -2.0249 -1.7045 -0.7217
H 3.6810 2.0802 -0.6011
N 1.8599 -1.0756 -0.2121
C 0.5886 -0.9940 0.0464
H -2.0949 -2.1489 1.0116
F -4.0920 -0.5758 0.3050
N 1.8364 1.3284 -0.1912
Cl -1.7013 0.2148 2.3391
C 3.9001 0.1763 -0.6151
C 2.4283 0.1497 -0.3199
C -3.6964 0.6657 0.0107
N 0.5221 1.3804 0.1029
O 4.4044 1.4703 -0.7900
SMILES: OCc1nnc2c(n1)OC[C@]2(Cl)OC(F)(F)F

21
C6H8N4O3
H 4.1877 -0.6883 0.7983
H 1.3787 1.0207 -0.7316
N -1.1865 0.2543 -0.4412
N 3.7025 -0.0380 -1.1216
N -2.5646 -0.1645 1.4482
H 0.5257 -0.7058 2.2651
O -4.7785 0.4086 0.1276
C -3.5948 0.5333 -0.6116
H -3.6219 -0.1200 -1.4873
H 5.1672 0.1528 -2.2570
C -0.1415 -0.0642 0.2985
C -0.3107 -0.4405 1.6387
H -3.4769 1.5572 -0.9766
O 2.1901 -0.3908 0.5498
C 1.1911 0.0053 -0.3800
N -1.5088 -0.4854 2.1978
C 3.4449 -0.3812 0.0739
H 1.1995 -0.6503 -1.2516
C -2.3701 0.1846 0.1851
O 5.0898 -0.1231 -1.3420
H -4.5230 0.1352 1.0173
SMILES: OCc1nncc(CO/C=N/O)n1